Conformers of CCO[C@H]1C[C@H]2[C@@H]1C[C@@H]2OC(=O)N1CCCCC1 (calculated, gas phase, atoms numbered as in the SMILES, hydrogens last, ±0.1 kcal/mol)

conformer: shape, ΔE (kcal/mol)
1: C1-C2-O3-C4 179°; C2-O3-C4-C5 -179°; C8-C9-O10-C11 -177°; C9-O10-C11-O12 0°; O10-C11-N13-C14 -2°, 0.00
2: C1-C2-O3-C4 -178°; C2-O3-C4-C5 74°; C8-C9-O10-C11 -177°; C9-O10-C11-O12 -2°; O10-C11-N13-C14 12°, 0.10
3: C1-C2-O3-C4 -79°; C2-O3-C4-C5 -176°; C8-C9-O10-C11 -178°; C9-O10-C11-O12 0°; O10-C11-N13-C14 -174°, 1.23
4: C1-C2-O3-C4 -71°; C2-O3-C4-C5 90°; C8-C9-O10-C11 -180°; C9-O10-C11-O12 -3°; O10-C11-N13-C14 6°, 1.60